**Calculated enthalpies of isomers of C5H8FNO2 (isolated molecules, 298.15 K, ±0.19 kcal/mol)**

isomer: ΔH relative to the lowest isomer listed (kcal/mol)
- O/N=C(\CF)C[C@@H]1CO1: 1.0
- O/N=C(/CF)C[C@@H]1CO1: 0.0